# Torsional profiles, computed (gas phase, the rest relaxed at each angle, atoms numbered as in the SMILES, hydrogens last, machine-learned potential, ±0.004 eV)

## CCC(=N)OC

C1-C2-C3-N4 angle (degrees),torsional energy (eV)
-165,0.078
-150,0.056
-135,0.037
-120,0.028
-105,0.029
-90,0.040
-75,0.055
-60,0.062
-45,0.053
-30,0.031
-15,0.009
0,0.000
15,0.009
30,0.031
45,0.053
60,0.062
75,0.055
90,0.040
105,0.029
120,0.028
135,0.037
150,0.056
165,0.078
180,0.088

## Fc1cccc(-c2ccco2)c1

C5-C6-C7-C8 angle (degrees),torsional energy (eV)
-165,0.008
-150,0.026
-135,0.063
-120,0.117
-105,0.173
-90,0.198
-75,0.174
-60,0.120
-45,0.065
-30,0.025
-15,0.005
0,0.000
15,0.005
30,0.025
45,0.065
60,0.120
75,0.174
90,0.198
105,0.173
120,0.117
135,0.063
150,0.026
165,0.008
180,0.003

## CC=C=Cc1ccco1

C3-C4-C5-C6 angle (degrees),torsional energy (eV)
-165,0.012
-150,0.048
-135,0.102
-120,0.163
-105,0.206
-90,0.206
-75,0.173
-60,0.127
-45,0.081
-30,0.045
-15,0.023
0,0.016
15,0.023
30,0.045
45,0.081
60,0.127
75,0.173
90,0.206
105,0.206
120,0.163
135,0.102
150,0.048
165,0.012
180,0.000

## C#CC/C=C/P

C2-C3-C4-C5 angle (degrees),torsional energy (eV)
-165,0.085
-150,0.057
-135,0.036
-120,0.033
-105,0.047
-90,0.077
-75,0.110
-60,0.119
-45,0.090
-30,0.046
-15,0.012
0,0.000
15,0.012
30,0.046
45,0.090
60,0.119
75,0.110
90,0.077
105,0.047
120,0.033
135,0.036
150,0.057
165,0.085
180,0.101

## NC[C@@H]1CC=CCC1

N1-C2-C3-C4 angle (degrees),torsional energy (eV)
-165,0.000
-150,0.043
-135,0.106
-120,0.147
-105,0.136
-90,0.082
-75,0.024
-60,0.000
-45,0.029
-30,0.104
-15,0.190
0,0.238
15,0.216
30,0.142
45,0.061
60,0.012
75,0.025
90,0.094
105,0.183
120,0.234
135,0.211
150,0.137
165,0.056
180,0.004